Geometry, computed (gas phase, Å, at the energy minimum)

16
C6H8ClN
C -0.806 -1.318 2.656
Cl -0.393 -2.888 1.882
H 0.644 -0.644 0.581
H 0.129 -0.769 2.757
C -1.457 -0.032 0.820
C 0.042 0.639 -0.975
N -1.809 -0.594 1.917
H 2.434 1.382 -3.326
H -0.779 1.213 -1.395
C 1.485 1.378 -2.812
C -0.160 -0.054 0.162
H 2.113 0.083 -1.281
H -2.231 0.537 0.310
H -1.196 -1.573 3.633
H 0.684 1.970 -3.235
C 1.300 0.669 -1.691
SMILES: C=C/C=C/C=N\CCl

16
C6H8ClN
C 1.142 0.118 -0.997
H 2.524 -1.660 2.333
H -0.348 1.054 -2.263
C -0.209 0.597 -1.282
H -0.167 -0.520 1.373
H 1.843 0.269 -1.808
H 0.934 -1.626 3.275
C 1.476 -1.390 2.371
C 1.610 -0.475 0.122
C -2.481 0.993 -0.807
H -2.770 1.761 -0.096
C 0.878 -0.787 1.334
N -1.189 0.508 -0.472
H 2.658 -0.756 0.125
Cl -2.709 1.742 -2.441
H -3.192 0.173 -0.766
SMILES: C=C/C=C\C=N\CCl

13
C5H6FN
C 0.202 0.266 0.205
H 1.576 2.206 1.485
H 1.456 3.463 0.136
H -0.469 -2.261 0.944
N -1.470 -2.735 -0.788
C -0.799 -1.943 -0.039
H 0.189 1.886 -1.234
H -0.850 -0.366 -1.521
C 1.225 2.473 0.497
H 0.544 -0.020 1.194
F -1.641 -3.952 -0.100
C 0.531 1.602 -0.246
C -0.494 -0.619 -0.532
SMILES: C=C/C=C/C=N/F

13
C5H6FN
H 1.841 -1.215 -2.151
N -2.282 2.167 1.148
C -1.483 1.576 0.340
C -0.614 0.449 0.594
H -0.610 0.022 1.586
H 1.097 -1.614 0.800
F -2.217 1.538 2.411
H 0.150 0.401 -1.366
C 0.173 -0.049 -0.378
H -1.499 2.026 -0.646
C 1.854 -1.650 -1.161
H 2.519 -2.483 -0.990
C 1.072 -1.168 -0.186
SMILES: C=C/C=C/C=N\F

21
C7H12N2
C -0.179 -2.333 -0.285
C -0.330 1.578 1.440
H 0.161 -3.247 0.198
C 0.256 0.614 0.700
N 0.579 -0.450 -1.484
H -0.171 1.565 2.512
H 2.109 -3.312 -1.182
C 1.727 -2.441 -1.713
H 0.850 -0.147 1.188
C -1.713 3.570 1.756
H -0.855 -2.594 -1.108
H -0.722 -1.736 0.442
H -1.532 3.545 2.823
H 2.564 -1.875 -2.111
C -1.177 2.647 0.946
H -0.131 1.402 -1.312
H 1.094 -2.770 -2.545
H -1.385 2.694 -0.115
C 0.203 0.538 -0.751
N 0.993 -1.608 -0.771
H -2.340 4.361 1.374
SMILES: C=C/C=C\C=N/N(C)C

21
C7H12N2
H -1.997 -1.130 -0.891
H 0.827 4.299 2.378
H -0.344 0.480 -0.419
H -0.423 -3.839 -2.016
H 1.784 2.043 2.369
N -0.074 -1.938 -1.245
C -0.167 -3.374 -1.066
N 0.615 -1.363 -0.226
H -0.533 4.728 1.202
H 0.800 -3.737 -0.733
C -1.288 -1.305 -1.711
H -1.750 -1.958 -2.446
C 1.208 0.463 1.127
C 0.402 -0.127 0.082
C 0.161 3.994 1.582
H -1.069 -0.354 -2.192
H 1.935 -0.202 1.574
C 0.201 2.748 1.088
H -0.923 -3.647 -0.321
C 1.117 1.734 1.573
H -0.482 2.484 0.291
SMILES: C=C/C=C\C=N\N(C)C